**Calculated geometry (isolated molecules, Å, at the energy minimum)**

58
C19H34F2N2O
O 2.624 -0.453 1.309
H 1.408 -2.858 -0.327
F -3.722 -0.308 3.197
C -2.240 0.135 1.389
H 0.409 1.345 5.439
F -1.990 2.736 2.727
C 2.196 -2.164 -3.600
H 3.252 -1.882 -3.490
H 2.488 -3.886 -2.347
H -1.269 -0.426 -3.393
N 1.299 -1.014 -3.666
C -2.400 1.612 3.450
H 0.525 1.235 -3.898
H 0.105 1.191 2.377
H -0.745 -1.975 0.423
H 2.956 1.076 -3.166
H -3.959 1.289 2.005
H -3.084 1.963 4.224
C 2.686 0.498 -2.279
H 0.602 -1.864 1.552
C 1.765 -2.237 -1.148
H 1.391 2.759 -2.191
H 2.011 1.309 0.586
H -3.411 -1.478 0.986
C -1.170 0.511 -2.849
H -0.129 -1.410 -1.607
C -1.058 -0.600 2.033
H 0.167 2.231 -1.040
C -0.145 -1.282 1.012
C 0.278 0.995 -2.856
C -1.194 0.924 4.057
H -0.077 0.527 -0.149
C -0.304 0.356 2.956
H 3.450 -0.261 -2.131
C 1.832 0.224 0.694
C -0.435 1.862 4.984
H 0.800 -3.456 -2.630
H 2.105 -2.705 -4.542
C 1.299 -0.122 -2.485
H -1.543 0.357 -1.835
C -3.143 0.728 2.464
H 1.530 -0.458 -4.480
H 2.775 -1.924 -0.875
C 0.847 -1.022 -1.304
H -1.860 0.985 0.815
H 0.548 -0.160 3.405
C 0.574 -0.321 0.052
H -1.809 1.255 -3.326
H 2.727 1.172 -1.428
C 1.795 -3.048 -2.436
H -1.594 0.089 4.641
H -0.310 3.032 -2.522
H -3.687 -0.225 -0.011
N -2.956 -0.737 0.466
H -1.076 2.234 5.784
H -0.051 2.719 4.432
H -1.481 -1.397 2.655
C 0.400 2.320 -2.101
SMILES: CC(C)[C@]1(C)NCCC[C@H]1[C@H](C=O)C[C@H]1C[C@@H](C)[C@@H](F)[C@H](F)[C@@H]1N

32
C9H16ClNO5
H 2.609 1.737 2.597
H 3.191 -0.106 0.469
H 2.659 -0.259 4.106
C 0.164 0.838 1.330
H -3.685 -1.523 -0.596
C 2.932 -0.338 3.056
H 1.675 0.234 -1.777
H -4.513 -1.341 -2.175
H -1.781 -0.488 -0.248
H -0.460 0.123 -2.909
O 0.847 0.683 2.506
H 4.016 -0.264 2.972
O -4.564 0.248 -0.847
O -2.724 -0.482 -2.080
N -0.101 -1.659 -1.940
O -0.503 -2.380 -1.038
Cl -0.097 2.618 0.961
C 1.038 0.186 0.260
C -3.904 -0.844 -1.421
H -1.882 1.102 -1.030
H 0.926 -0.889 0.428
H 2.619 -1.315 2.689
C -1.738 0.034 -1.206
H -0.837 0.443 1.449
H 2.687 1.578 0.284
C 2.272 0.758 2.256
H 0.654 1.584 -1.322
C 0.787 0.509 -1.205
H -4.892 0.805 -1.556
C -0.403 -0.181 -1.867
O 0.581 -2.029 -2.881
C 2.427 0.622 0.736
SMILES: C[C@H]1C[C@H](C[C@H](COCO)[N+](=O)[O-])[C@H](Cl)O1